Calculated heats of reaction (gas phase, 298.15 K, ±0.03 eV)

reaction: type, heat of reaction (eV)
- CS(=O)(=O)CC(N)(O)S(C)(=O)=O -> CS(=O)(=O)C=C(N)S(C)(=O)=O + O: loss of water, 0.536
- CS(=O)C(C)(N)O -> C=C(N)S(C)=O + O: loss of water, 0.712
- CS(=O)C(N)(O)CC1CCC1 + ClCl -> CS(=O)C(N)(O)CC1(Cl)CCC1 + Cl: chlorination of a saturated carbon, -1.316
- CS(=O)CC(N)O -> CS(=O)CC(N)=O + [H][H]: loss of hydrogen from the alcohol, 0.043